Enthalpies of isomers (calculated, isolated molecules, 298.15 K):

**C5H9NO4 (±0.2 kcal/mol)**

| isomer | ΔH relative to the lowest isomer listed (kcal/mol) |
| --- | --- |
| COCC/C(O)=C/[N+](=O)[O-] | 0.0 |
| COCC/C(O)=C\[N+](=O)[O-] | 5.8 |

**C13H11NO (±0.2 kcal/mol)**

| isomer | ΔH relative to the lowest isomer listed (kcal/mol) |
| --- | --- |
| C=C/C=C(\C)C(=O)c1ccc(C#N)cc1 | 0.0 |
| C=C/C=C(/C)C(=O)c1ccc(C#N)cc1 | 1.6 |

**C7H18O3Si (±0.5 kcal/mol)**

| isomer | ΔH relative to the lowest isomer listed (kcal/mol) |
| --- | --- |
| C[Si](C)(C)CC(O)(O)CCO | 0.0 |
| CO[C@H](O)[C@@H](O)C[Si](C)(C)C | 11.6 |
| C[Si](C)(C)[C@H](O)[C@@H](O)CCO | 14.9 |
| CO[C@](O)(CCO)[Si](C)(C)C | 21.4 |
| COC(CO)(OC)[Si](C)(C)C | 33.8 |
| COCOCOC[Si](C)(C)C | 37.0 |

**C10H21OP (±0.2 kcal/mol)**

| isomer | ΔH relative to the lowest isomer listed (kcal/mol) |
| --- | --- |
| CP(C)[C@H]1CO[C@H](C(C)(C)C)C1 | 0.0 |
| CP(C)[C@H]1CO[C@@H](C(C)(C)C)C1 | 0.0 |